Heats of reaction, computed (isolated molecules, 298.15 K, machine-learned potential, ±3 kJ/mol)

reaction: ΔH (kJ/mol) | Gibbs energy of reaction (kJ/mol)
- O=C(OCC1CC1)C(O)Cl + chlorine (ClCl) = O=C(OCC1(Cl)CC1)C(O)Cl + hydrogen chloride (Cl): -118.7 | -114.5
- O=C(OCC1CC1)C(O)F + methane (C) = methylcyclopropane (CC1CC1) + COC(=O)C(O)F: 24.3 | 14.3